Conformers (calculated, isolated molecules, atoms numbered as in the SMILES, hydrogens last, machine-learned potential, ±0.1 kcal/mol)

C#COB(OCc1ccc2nc[nH]c2c1)c1cnoc1:

conformer,shape,relative energy (kcal/mol)
1,C2-O3-B4-O5 -1°; O3-B4-O5-C6 -178°; B4-O5-C6-C7 -83°; O5-C6-C7-C8 160°; O3-B4-C16-C17 15°,0.00
2,C2-O3-B4-O5 19°; O3-B4-O5-C6 14°; B4-O5-C6-C7 80°; O5-C6-C7-C8 79°; O3-B4-C16-C17 -176°,1.97
3,C2-O3-B4-O5 -15°; O3-B4-O5-C6 -17°; B4-O5-C6-C7 -80°; O5-C6-C7-C8 -81°; O3-B4-C16-C17 -4°,2.08
4,C2-O3-B4-O5 -3°; O3-B4-O5-C6 172°; B4-O5-C6-C7 -93°; O5-C6-C7-C8 92°; O3-B4-C16-C17 168°,2.54
5,C2-O3-B4-O5 9°; O3-B4-O5-C6 11°; B4-O5-C6-C7 91°; O5-C6-C7-C8 -86°; O3-B4-C16-C17 5°,2.65

O=Cc1nc(NC(=O)[C@H]2COC[C@H]3CCCC[C@@H]32)n[nH]1:

conformer,shape,relative energy (kcal/mol)
1,O1-C2-C3-N4 -179°; N4-C5-N6-C7 -20°; C5-N6-C7-O8 180°; N6-C7-C9-C10 90°; C7 on C9 equatorial; C14 on C13 equatorial; C17 on C18 equatorial; C12 on C13 equatorial; C9 on C18 equatorial,0.00
2,O1-C2-C3-N4 -180°; N4-C5-N6-C7 -176°; C5-N6-C7-O8 0°; N6-C7-C9-C10 113°; C7 on C9 equatorial; C14 on C13 equatorial; C17 on C18 equatorial; C12 on C13 equatorial; C9 on C18 equatorial,1.10
3,O1-C2-C3-N4 -178°; N4-C5-N6-C7 -40°; C5-N6-C7-O8 4°; N6-C7-C9-C10 117°; C7 on C9 equatorial; C14 on C13 equatorial; C17 on C18 equatorial; C12 on C13 equatorial; C9 on C18 equatorial,1.95
4,O1-C2-C3-N4 180°; N4-C5-N6-C7 -179°; C5-N6-C7-O8 0°; N6-C7-C9-C10 -68°; C7 on C9 equatorial; C14 on C13 equatorial; C17 on C18 equatorial; C12 on C13 equatorial; C9 on C18 equatorial,2.82
5,O1-C2-C3-N4 -180°; N4-C5-N6-C7 1°; C5-N6-C7-O8 0°; N6-C7-C9-C10 -67°; C7 on C9 equatorial; C14 on C13 equatorial; C17 on C18 equatorial; C12 on C13 equatorial; C9 on C18 equatorial,3.81

O=Cc1nc(NC(=O)[C@H]2COC[C@@H]3CCCC[C@H]32)n[nH]1:

conformer,shape,relative energy (kcal/mol)
1,O1-C2-C3-N4 -180°; N4-C5-N6-C7 -5°; C5-N6-C7-O8 1°; N6-C7-C9-C10 -34°; C7 on C9 axial; C14 on C13 equatorial; C17 on C18 equatorial; C12 on C13 equatorial; C9 on C18 equatorial; hydrogen bond N6-H···O11 1.96 Å,0.00
2,O1-C2-C3-N4 180°; N4-C5-N6-C7 -1°; C5-N6-C7-O8 -176°; N6-C7-C9-C10 74°; C7 on C9 axial; C14 on C13 equatorial; C17 on C18 equatorial; C12 on C13 equatorial; C9 on C18 equatorial,1.06
3,O1-C2-C3-N4 180°; N4-C5-N6-C7 -11°; C5-N6-C7-O8 -172°; N6-C7-C9-C10 130°; C7 on C9 axial; C14 on C13 equatorial; C17 on C18 equatorial; C12 on C13 equatorial; C9 on C18 equatorial,3.30
4,O1-C2-C3-N4 0°; N4-C5-N6-C7 174°; C5-N6-C7-O8 2°; N6-C7-C9-C10 -36°; C7 on C9 axial; C14 on C13 equatorial; C17 on C18 equatorial; C12 on C13 equatorial; C9 on C18 equatorial; hydrogen bond N6-H···O11 1.97 Å,3.99
5,O1-C2-C3-N4 -180°; N4-C5-N6-C7 -180°; C5-N6-C7-O8 1°; N6-C7-C9-C10 -40°; hydrogen bond N6-H···O11 1.95 Å,5.48